## Deprotonation enthalpies, computed (gas phase, 298.15 K, ±0.02 eV)

### CC(=O)OCC(=O)NCN(C)C

ion formed,atom,deprotonation enthalpy (eV)
CC(=O)OCC(=O)[N-]CN(C)C,N,15.221
[CH2-]C(=O)OCC(=O)NCN(C)C,C,15.429
CC(=O)O[CH-]C(=O)NCN(C)C,C,15.974

### CC(=O)OCC(=O)NCS(C)(=O)=O

ion formed,atom,deprotonation enthalpy (eV)
CC(=O)OCC(=O)[N-]CS(C)(=O)=O,N,14.566
[CH2-]C(=O)OCC(=O)NCS(C)(=O)=O,C,15.176
CC(=O)O[CH-]C(=O)NCS(C)(=O)=O,C,15.422
[CH2-]S(=O)(=O)CNC(=O)COC(C)=O,C,15.525
CC(=O)OCC(=O)N[CH-]S(C)(=O)=O,C,15.543